Computed acidities (isolated molecules, 298.15 K, ±0.5 kcal/mol):

CS(=O)COC=CCF

ion formed: atom | deprotonation enthalpy (kcal/mol)
CS(=O)[CH-]OC=CCF: C | 364.7
[CH2-]S(=O)COC=CCF: C | 366.2

CSC=COCC=O

CSC=CO[CH-]C=O: C | 355.3

CSCOC=CS(C)=O

[CH2-]S(=O)C=COCSC: C | 371.6